Calculated positions (bohr), molecules relaxed and distorted. Atoms in the order of the SMILES, hydrogens last

# CC(=O)NCOC(=O)C[C@H]1CO1

0.0156 hartree higher:
atom x y z
C1 6.153 4.637 0.186
C2 3.931 4.184 1.834
O3 3.925 4.284 4.028
N4 1.650 3.879 0.401
C5 -0.605 3.274 1.743
O6 -0.995 0.663 1.923
C7 -1.442 -0.580 -0.290
O8 -1.501 0.537 -2.307
C9 -1.754 -3.401 0.127
C10 -3.201 -4.563 -2.074
C11 -4.712 -6.798 -1.639
O12 -5.900 -4.365 -1.915
H13 7.213 6.298 0.889
H14 5.780 4.834 -1.835
H15 7.456 3.024 0.368
H16 1.674 3.682 -1.404
H17 -0.520 3.973 3.630
H18 -2.195 4.052 0.658
H19 -2.732 -3.724 1.917
H20 0.076 -4.177 0.291
H21 -2.363 -4.144 -3.915
H22 -4.893 -7.642 0.250
H23 -5.002 -8.130 -3.156

Relaxed:
atom x y z
C1 6.192 4.650 0.182
C2 3.867 4.260 1.783
O3 3.939 4.263 4.077
N4 1.664 3.913 0.465
C5 -0.629 3.307 1.715
O6 -1.022 0.616 1.954
C7 -1.443 -0.569 -0.242
O8 -1.476 0.488 -2.264
C9 -1.780 -3.370 0.135
C10 -3.164 -4.562 -2.029
C11 -4.708 -6.813 -1.636
O12 -5.852 -4.379 -1.915
H13 7.211 6.284 0.893
H14 5.763 4.911 -1.810
H15 7.408 3.006 0.400
H16 1.709 3.735 -1.423
H17 -0.534 3.988 3.642
H18 -2.222 4.095 0.691
H19 -2.771 -3.709 1.905
H20 0.110 -4.183 0.316
H21 -2.389 -4.211 -3.890
H22 -4.841 -7.616 0.241
H23 -5.030 -8.099 -3.192

# CC(C)(C)CO[N+](=O)[O-]

0.0455 hartree higher:
atom x y z
C1 -0.275 2.629 -1.937
C2 0.570 0.923 0.377
C3 3.158 1.508 1.177
C4 -1.405 1.520 2.538
C5 0.431 -1.800 -0.210
O6 -2.264 -2.375 -1.109
N7 -2.616 -4.892 -1.898
O8 -4.903 -5.207 -2.471
O9 -0.960 -6.289 -1.612
H10 1.159 2.128 -3.607
H11 0.151 4.652 -1.607
H12 -2.121 2.396 -2.437
H13 3.356 3.433 1.695
H14 3.707 0.172 2.947
H15 4.622 1.097 -0.360
H16 -0.829 0.463 4.198
H17 -1.063 3.406 3.077
H18 -3.249 1.212 2.052
H19 1.618 -2.290 -1.879
H20 0.825 -3.131 1.278

Relaxed:
atom x y z
C1 -0.149 2.606 -1.931
C2 0.493 0.971 0.357
C3 3.217 1.463 1.173
C4 -1.299 1.562 2.541
C5 0.336 -1.815 -0.333
O6 -2.227 -2.300 -1.119
N7 -2.651 -4.808 -1.825
O8 -4.782 -5.193 -2.487
O9 -0.893 -6.254 -1.694
H10 1.099 2.179 -3.515
H11 0.080 4.599 -1.461
H12 -2.091 2.308 -2.540
H13 3.442 3.443 1.693
H14 3.729 0.313 2.806
H15 4.542 1.051 -0.351
H16 -0.873 0.385 4.179
H17 -1.098 3.533 3.102
H18 -3.258 1.240 2.005
H19 1.610 -2.275 -1.884
H20 0.780 -3.011 1.283

# CC(C)(C)[C@H]1C(=O)OC[C@H]1Br

0.1759 hartree higher:
atom x y z
C1 -1.963 -2.064 -2.315
C2 -1.859 -0.452 0.141
C3 -3.788 1.718 0.160
C4 -1.824 -2.206 2.679
C5 0.666 0.991 -0.136
C6 2.014 2.093 2.267
O7 0.523 3.071 3.971
O8 4.459 2.741 1.712
C9 4.974 1.750 -0.625
C10 2.937 -0.054 -1.362
Br11 4.214 -3.441 0.428
H12 -3.860 -3.235 -2.330
H13 -0.741 -3.803 -2.251
H14 -2.101 -0.973 -4.114
H15 -3.791 2.596 -1.366
H16 -3.520 2.413 1.955
H17 -5.715 0.354 0.392
H18 -0.118 -3.650 2.340
H19 -1.496 -1.117 3.994
H20 -3.633 -2.880 2.472
H21 0.274 2.508 -1.561
H22 7.090 1.120 -0.424
H23 5.027 3.320 -2.058
H24 2.938 -0.694 -3.083

Relaxed:
atom x y z
C1 -2.140 -2.132 -2.313
C2 -1.738 -0.541 0.063
C3 -3.868 1.411 0.250
C4 -1.846 -2.224 2.409
C5 0.759 0.929 -0.225
C6 1.768 2.310 2.089
O7 0.667 2.998 3.934
O8 4.276 2.768 1.749
C9 5.077 1.791 -0.641
C10 3.158 -0.237 -1.316
Br11 4.198 -3.420 0.237
H12 -3.985 -3.045 -2.234
H13 -0.712 -3.607 -2.489
H14 -2.091 -0.959 -4.010
H15 -3.941 2.590 -1.441
H16 -3.611 2.622 1.892
H17 -5.680 0.446 0.430
H18 -0.462 -3.738 2.344
H19 -1.544 -1.123 4.119
H20 -3.717 -3.078 2.519
H21 0.355 2.467 -1.570
H22 6.992 1.092 -0.437
H23 5.025 3.309 -2.041
H24 3.058 -0.629 -3.324

# C=C[C@H](OC=N)B(O)O

0.1982 hartree higher:
atom x y z
C1 2.265 -4.213 -2.562
C2 1.504 -2.967 -0.364
C3 0.817 -0.113 -0.598
O4 2.485 1.247 1.337
C5 1.513 3.072 2.192
N6 -0.249 4.329 1.335
B7 -2.072 -0.043 0.234
O8 -4.195 0.203 -1.202
O9 -2.690 -0.747 2.960
H10 2.397 -5.781 -2.893
H11 1.928 -3.182 -4.609
H12 1.752 -3.830 1.214
H13 0.683 0.697 -2.318
H14 2.897 4.298 3.355
H15 -0.739 6.140 1.653
H16 -3.914 0.618 -2.808
H17 -4.298 -0.720 3.070

Relaxed:
atom x y z
C1 2.067 -4.025 -2.728
C2 1.549 -2.846 -0.564
C3 0.675 -0.170 -0.417
O4 2.341 1.099 1.354
C5 1.607 3.430 1.940
N6 -0.377 4.414 1.023
B7 -2.206 -0.035 0.481
O8 -4.175 0.232 -1.159
O9 -2.704 -0.617 2.934
H10 2.585 -5.998 -2.767
H11 1.976 -3.039 -4.518
H12 1.653 -3.849 1.218
H13 0.896 0.748 -2.256
H14 2.913 4.298 3.265
H15 -0.645 6.177 1.716
H16 -3.667 0.765 -2.810
H17 -4.483 -0.587 3.278

# C=C[C@H](N/C=C/c1ccco1)C(N)=O

Relaxed:
atom x y z
C1 3.233 -5.273 0.691
C2 1.925 -3.873 2.323
C3 -0.796 -3.165 1.950
N4 -1.149 -0.467 2.125
C5 -0.319 1.017 0.143
C6 -1.271 3.287 -0.481
C7 -0.241 4.855 -2.455
C8 -0.905 7.185 -3.330
C9 0.816 7.778 -5.331
C10 2.388 5.771 -5.527
O11 1.778 3.965 -3.792
C12 -2.552 -4.385 3.909
N13 -1.992 -6.804 4.504
O14 -4.364 -3.259 4.761
H15 5.191 -5.745 1.020
H16 2.373 -5.965 -1.032
H17 2.804 -3.136 4.020
H18 -1.421 -3.919 0.116
H19 -2.849 -0.027 2.878
H20 1.294 0.271 -0.874
H21 -2.871 4.059 0.534
H22 -2.428 8.332 -2.622
H23 0.872 9.463 -6.463
H24 3.960 5.339 -6.737
H25 -3.093 -7.701 5.756
H26 -0.378 -7.601 3.912

0.0936 hartree higher:
atom x y z
C1 3.148 -5.244 0.636
C2 1.900 -3.842 2.309
C3 -0.722 -3.279 1.924
N4 -1.273 -0.513 2.044
C5 -0.250 1.075 0.105
C6 -1.253 3.345 -0.482
C7 -0.195 4.758 -2.438
C8 -1.042 7.098 -3.240
C9 0.905 7.800 -5.363
C10 2.307 5.914 -5.475
O11 1.884 3.780 -3.965
C12 -2.541 -4.336 3.986
N13 -1.941 -6.908 4.429
O14 -4.415 -3.247 4.596
H15 5.179 -5.857 1.067
H16 2.363 -6.046 -1.124
H17 2.800 -3.200 3.981
H18 -1.241 -4.041 0.180
H19 -2.840 -0.130 3.057
H20 1.242 0.237 -0.780
H21 -2.811 4.091 0.485
H22 -2.267 8.343 -2.678
H23 0.715 9.370 -6.493
H24 3.979 5.195 -6.861
H25 -3.037 -7.704 5.868
H26 -0.340 -7.757 3.895

# O=C(/C=C(/O)Cl)CC(F)(F)F

Relaxed:
atom x y z
O1 0.281 -3.781 -0.359
C2 0.410 -1.500 -0.564
C3 -1.763 0.196 -0.801
C4 -4.200 -0.504 -0.741
O5 -6.034 1.225 -0.994
Cl6 -5.260 -3.531 -0.354
C7 2.997 -0.230 -0.633
C8 3.618 1.174 1.765
F9 5.983 2.066 1.695
F10 2.089 3.160 2.136
F11 3.426 -0.305 3.798
H12 -1.425 2.196 -1.021
H13 -7.648 0.400 -0.865
H14 4.415 -1.693 -0.883
H15 3.111 1.123 -2.179

0.4375 hartree higher:
atom x y z
O1 0.392 -3.677 -0.187
C2 0.426 -1.047 -0.817
C3 -1.679 -0.154 -0.770
C4 -4.087 -0.702 -0.738
O5 -5.932 1.354 -0.845
Cl6 -4.894 -3.378 -0.325
C7 3.294 -0.612 -0.443
C8 3.544 0.834 1.590
F9 6.083 1.808 1.814
F10 2.253 3.191 2.149
F11 3.343 -0.358 4.018
H12 -1.624 2.017 -1.143
H13 -7.793 0.355 -0.872
H14 4.123 -1.607 -0.965
H15 3.167 0.988 -2.023

# CO[C@](O)(COC(F)(F)F)OC(C)=O

0.0420 hartree higher:
atom x y z
C1 0.753 -3.554 4.170
O2 -1.018 -2.415 2.364
C3 -0.418 0.085 1.604
O4 -0.326 1.516 3.748
C5 -2.509 0.804 0.048
O6 -2.577 -0.808 -2.369
C7 -4.553 -0.419 -3.813
F8 -4.211 -2.002 -5.654
F9 -6.830 -1.067 -2.705
F10 -4.857 2.053 -4.507
O11 1.792 -0.233 0.244
C12 2.938 1.952 -0.587
C13 5.058 1.433 -2.236
O14 2.122 3.967 0.021
H15 0.065 -5.453 4.577
H16 0.890 -2.204 5.921
H17 2.796 -3.715 3.322
H18 0.376 3.156 3.023
H19 -4.232 0.473 0.993
H20 -2.397 2.719 -0.552
H21 5.827 3.208 -2.852
H22 4.500 0.281 -3.825
H23 6.586 0.450 -1.194

Relaxed:
atom x y z
C1 0.841 -3.538 4.169
O2 -0.975 -2.463 2.487
C3 -0.462 -0.083 1.687
O4 -0.177 1.527 3.713
C5 -2.628 0.773 0.009
O6 -2.612 -0.743 -2.223
C7 -4.607 -0.409 -3.740
F8 -4.319 -1.865 -5.745
F9 -6.790 -1.012 -2.624
F10 -4.836 1.987 -4.524
O11 1.860 -0.226 0.220
C12 2.910 1.931 -0.595
C13 5.143 1.424 -2.247
O14 2.134 4.012 -0.037
H15 0.110 -5.392 4.642
H16 1.026 -2.399 5.867
H17 2.665 -3.727 3.238
H18 0.421 3.118 3.030
H19 -4.367 0.493 1.068
H20 -2.388 2.754 -0.482
H21 5.899 3.197 -2.941
H22 4.579 0.215 -3.810
H23 6.576 0.420 -1.164